Deprotonation enthalpies of C#CCNC(N)=O, calculated (isolated molecules, 298.15 K, ±0.019 eV):

ion formed: atom | deprotonation enthalpy (eV)
C#CC[N-]C(N)=O: N | 15.405
C#CCNC([NH-])=O: N | 15.526
[C-]#CCNC(N)=O: C | 15.838